Conformers of COc1ccc(/C=C(/C)[S@](C)=O)cc1, computed (gas phase, atoms numbered as in the SMILES, hydrogens last, ±0.4 kJ/mol)

conformer,shape,relative energy (kJ/mol)
1,C1-O2-C3-C4 -180°; C5-C6-C7-C8 137°; C7-C8-S10-C11 -79°,0.00
2,C1-O2-C3-C4 0°; C5-C6-C7-C8 139°; C7-C8-S10-C11 -77°,0.41
3,C1-O2-C3-C4 0°; C5-C6-C7-C8 137°; C7-C8-S10-C11 -82°,0.56
4,C1-O2-C3-C4 179°; C5-C6-C7-C8 -94°; C7-C8-S10-C11 -101°,5.13